Calculated geometry (gas phase, Å, at the energy minimum):

17
C5H8N2O2
N 0.265 0.531 2.360
N -0.361 0.885 1.124
H 0.177 1.325 2.977
H -0.059 -2.241 -0.349
H 0.291 1.381 0.526
H 1.255 0.358 2.214
C 1.518 -0.771 -0.465
C -1.026 -0.341 -0.984
H 2.247 -1.589 -0.347
C -0.820 -0.294 0.485
O 1.907 0.376 -0.593
C 0.115 -1.176 -0.380
C -0.764 0.824 -1.871
O -1.417 1.004 -2.873
H -1.508 -0.855 1.099
H 0.039 1.517 -1.589
H -1.859 -0.934 -1.334

Structure: NN[C@@H]1[C@H](C=O)[C@@H]1C=O

44
C14H24N2O3S
H -2.653 3.006 0.701
C -1.902 -0.133 -2.487
C -3.055 2.007 0.508
H 1.008 0.588 -1.315
O 1.813 -0.075 1.454
H -0.741 1.622 -2.753
H -2.699 -0.523 -1.848
O 5.391 -1.518 -0.226
C 3.534 -1.798 1.203
H -0.016 2.616 1.677
C -1.489 1.265 -2.040
C 2.749 -0.655 0.608
C -1.205 0.825 1.825
N 1.361 -4.039 0.651
H 5.609 -2.416 1.560
H -4.320 1.041 -0.946
H 1.335 -4.529 -0.232
C 1.094 0.993 0.818
H -4.645 2.760 -0.763
H -2.356 0.023 0.207
C -3.852 2.014 -0.789
H -0.636 2.412 -0.498
H -3.733 1.762 1.330
H 0.605 1.462 2.841
H -1.028 -0.235 2.019
H 3.321 0.032 -0.009
C -1.918 0.992 0.466
O -2.296 -0.148 -3.843
H 0.090 -0.532 -0.324
H -2.958 0.545 -3.941
C 0.357 0.520 -0.441
C 4.949 -1.917 0.832
H -1.852 1.181 2.629
C 2.488 -2.009 0.070
H 2.263 -4.234 1.078
N 1.254 -2.645 0.368
H 0.831 -2.202 1.173
H -1.051 -0.810 -2.406
H 1.825 1.763 0.547
C 0.133 1.551 1.863
C -0.906 1.358 -0.630
H 3.230 -2.114 2.192
S -2.857 2.448 -2.240
H 2.927 -2.255 -0.889

Structure: NN[C@@H]1[C@@H](C=O)[C@@H]1O[C@@H]1CC[C@H]2CCS[C@H](CO)[C@@H]2C1

44
C14H24N2O3S
H 0.266 -0.972 0.055
O 2.099 -0.130 -0.344
C 0.122 1.128 -0.455
H -3.087 -1.117 -1.547
C -1.287 1.466 0.059
H -4.709 2.346 1.710
H 0.770 1.996 -0.302
H -2.738 2.028 3.137
H -3.451 -1.130 0.724
H 0.102 0.931 -1.529
N 4.568 0.111 -2.144
H 0.498 -3.354 -1.787
C 1.171 -2.482 -1.849
H 1.414 1.108 1.940
H 4.002 0.848 -1.735
C -1.338 1.451 1.605
H -2.258 1.060 -1.769
H 2.450 -3.511 -0.462
C -2.762 1.521 2.169
N 3.744 -1.030 -2.428
C -2.375 0.722 -0.736
O 0.889 -1.557 -2.586
C 3.626 -1.787 -1.223
H 4.931 0.440 -3.027
H -1.458 2.510 -0.220
H 2.816 -0.742 -2.719
C -2.347 -0.799 -0.805
C 0.799 -0.035 0.245
O -2.586 -1.440 0.432
C 2.343 -2.560 -0.964
C 2.750 -1.321 -0.120
C -3.732 2.227 1.243
H -3.373 3.219 0.968
H -0.823 2.373 1.898
H -0.571 0.461 3.343
H 1.372 -0.630 2.238
H 3.020 -1.540 0.906
C -0.575 0.302 2.262
C 0.852 0.191 1.742
S -4.062 1.251 -0.247
H 4.538 -2.295 -0.942
H -3.132 0.509 2.352
H -1.374 -1.134 -1.160
H -1.103 -0.633 2.072

Structure: NN[C@@H]1[C@H](C=O)[C@@H]1O[C@H]1CC[C@@H]2CCS[C@H](CO)[C@@H]2C1

28
C7H16FN3O
H 1.716 0.380 -2.019
N 0.774 2.583 -1.015
C -1.120 0.292 1.612
H -0.339 1.889 -2.618
H -1.685 2.029 -0.211
H -1.510 -0.878 -0.130
H 0.894 2.420 -0.023
O 0.447 -1.299 2.640
C -1.329 1.175 -0.789
C 0.553 -0.309 -0.265
C -0.085 1.561 -1.611
C -0.900 -0.890 2.546
C 0.694 0.261 -1.670
H -1.207 -0.612 3.553
H 0.194 -2.240 -0.709
F 0.041 -0.616 -2.550
H 2.510 -2.825 -0.105
N 2.196 -1.984 -0.567
H 2.221 -2.150 -1.568
H 0.692 -1.661 1.773
H -0.465 1.113 1.922
H 0.338 3.490 -1.102
H 1.249 0.222 0.387
H -2.138 0.866 -1.450
N 0.855 -1.727 -0.136
H -1.539 -1.724 2.229
C -0.907 -0.002 0.129
H -2.149 0.637 1.748

Structure: NN[C@@H]1[C@@H](CCO)C[C@@H](N)[C@@H]1F